Conformers (calculated, gas phase, atoms numbered as in the SMILES, hydrogens last, ±0.4 kJ/mol)

CC(=O)/C=C(\O)CC(C)=O:

conformer  shape                                                                                                    relative energy (kJ/mol)
1          C1-C2-C4-C5 -180°; C4-C5-O6-H15 0°; C4-C5-C7-C8 -102°; C5-C7-C8-C9 -79°; hydrogen bond O6-H···O3 1.63 Å  0.0
2          C1-C2-C4-C5 -179°; C4-C5-O6-H15 0°; C4-C5-C7-C8 -99°; C5-C7-C8-C9 -76°; hydrogen bond O6-H···O3 1.63 Å   0.0
3          C1-C2-C4-C5 -179°; C4-C5-O6-H15 0°; C4-C5-C7-C8 -116°; C5-C7-C8-C9 38°; hydrogen bond O6-H···O3 1.65 Å   1.4
4          C1-C2-C4-C5 179°; C4-C5-O6-H15 0°; C4-C5-C7-C8 -118°; C5-C7-C8-C9 38°; hydrogen bond O6-H···O3 1.65 Å    1.4
5          C1-C2-C4-C5 -179°; C4-C5-O6-H15 0°; C4-C5-C7-C8 -93°; C5-C7-C8-C9 -73°; hydrogen bond O6-H···O3 1.61 Å   1.5

FC(F)(F)[C@@H]1CCC[C@@H](Cc2ccccc2)C1:

conformer  shape                                                                                             relative energy (kJ/mol)
1          F1-C2-C5-C6 63°; C8-C9-C10-C11 -174°; C9-C10-C11-C12 72°; C2 on C5 equatorial; C10 on C9 axial    0.0
2          F1-C2-C5-C6 -58°; C8-C9-C10-C11 -61°; C9-C10-C11-C12 -69°; C2 on C5 equatorial; C10 on C9 axial   0.5
3          F1-C2-C5-C6 63°; C8-C9-C10-C11 -65°; C9-C10-C11-C12 106°; C2 on C5 axial; C10 on C9 equatorial    3.5
4          F1-C2-C5-C6 -175°; C8-C9-C10-C11 -175°; C9-C10-C11-C12 69°; C2 on C5 axial; C10 on C9 equatorial  3.6
5          F1-C2-C5-C6 -58°; C8-C9-C10-C11 73°; C9-C10-C11-C12 -90°; C2 on C5 equatorial; C10 on C9 axial    12.1

FC(F)(F)[C@@H]1CCC[C@H](Cc2ccccc2)C1:

conformer  shape                                                                                                 relative energy (kJ/mol)
1          F1-C2-C5-C6 62°; C8-C9-C10-C11 173°; C9-C10-C11-C12 104°; C2 on C5 equatorial; C10 on C9 equatorial   0.0
2          F1-C2-C5-C6 62°; C8-C9-C10-C11 63°; C9-C10-C11-C12 75°; C2 on C5 equatorial; C10 on C9 equatorial     0.1
3          F1-C2-C5-C6 -178°; C8-C9-C10-C11 -63°; C9-C10-C11-C12 90°; C2 on C5 equatorial; C10 on C9 equatorial  2.5

CNc1cc(C(=O)Nc2cnsc2)cc(C(=O)CS(C)(=O)=O)n1:

conformer  shape                                                                                          relative energy (kJ/mol)
1          C1-N2-C3-C4 170°; C4-C5-C6-O7 19°; C5-C6-N8-C9 180°; C6-N8-C9-C10 -179°; C14-C15-C16-O17 1°    0.0
2          C1-N2-C3-C4 169°; C4-C5-C6-O7 -18°; C5-C6-N8-C9 -179°; C6-N8-C9-C10 177°; C14-C15-C16-O17 4°   0.1
3          C1-N2-C3-C4 13°; C4-C5-C6-O7 23°; C5-C6-N8-C9 179°; C6-N8-C9-C10 13°; C14-C15-C16-O17 8°       6.9
4          C1-N2-C3-C4 170°; C4-C5-C6-O7 148°; C5-C6-N8-C9 180°; C6-N8-C9-C10 177°; C14-C15-C16-O17 4°    7.2
5          C1-N2-C3-C4 168°; C4-C5-C6-O7 -146°; C5-C6-N8-C9 180°; C6-N8-C9-C10 -175°; C14-C15-C16-O17 5°  7.6

C#Cc1ccc(C=O)cn1:

conformer  shape             relative energy (kJ/mol)
1          C5-C6-C7-O8 0°    0.0
2          C5-C6-C7-O8 180°  3.1

CC(=O)[C@@H]1C=CCC[C@@H]1Cl:

conformer  shape             relative energy (kJ/mol)
1          C1-C2-C4-C5 176°  0.0
2          C1-C2-C4-C5 15°   0.9
3          C1-C2-C4-C5 74°   5.7